Enthalpies of isomers of C5H8N2O4 (calculated, isolated molecules, 298.15 K, from a machine-learned potential, ±0.009 eV)

isomer	enthalpy above the lowest of these (eV)
NC(=O)[C@H]1C[C@H]([N+](=O)[O-])CO1	0.000
NC(=O)[C@H]1C[C@@H]([N+](=O)[O-])CO1	0.024